## Computed heats of reaction (isolated molecules, 298.15 K, ±3 kJ/mol)

{"reaction": "COC(=O)CN=CCO + methane (C) → C=NCC(=O)OC + ethanol (CCO)", "type": "exchange of groups with methane", "heat_of_reaction_kj_per_mol": 41}
{"reaction": "COC(=O)CN=CC[N+](=O)[O-] + chlorine (ClCl) → O=C(CN=CC[N+](=O)[O-])OCCl + hydrogen chloride (Cl)", "type": "chlorination of a saturated carbon", "heat_of_reaction_kj_per_mol": -112}
{"reaction": "COC(=O)CN=CCc1ccccc1 + nitric acid (O[N+](=O)[O-]) → COC(=O)CN=CCc1ccc([N+](=O)[O-])cc1 + water (O)", "type": "nitration of the aromatic ring with nitric acid", "heat_of_reaction_kj_per_mol": -130}